Heats of reaction, calculated (gas phase, 298.15 K, ±3 kJ/mol)

reaction	type	heat of reaction (kJ/mol)
c1cc2n[nH]nc2cn1 + O[N+](=O)[O-] -> O=[N+]([O-])c1cc2n[nH]nc2cn1 + O	nitration of the aromatic ring with nitric acid	-115.8
c1cc2n[nH]nc2nn1 + O[N+](=O)[O-] -> O=[N+]([O-])c1cc2n[nH]nc2nn1 + O	nitration of the aromatic ring with nitric acid	-101.7
c1cc2nc(CNc3nnc[nH]3)cnc2nn1 + ClCl -> ClC(Nc1nnc[nH]1)c1cnc2nnccc2n1 + Cl	chlorination of a saturated carbon	-122.9